Electron affinities of radicals, calculated (gas phase, 298.15 K, ±0.5 kcal/mol):

{"radical": "O=C[C]1CCN(O)C(=O)C1", "anion": "O=C[C-]1CCN(O)C(=O)C1", "electron_affinity_kcal_per_mol": 51.2}
{"radical": "[O]N1CCC(C=O)CC1=O", "anion": "O=CC1CCN([O-])C(=O)C1", "electron_affinity_kcal_per_mol": 41.6}
{"radical": "O=CC1[CH]C(=O)N(O)CC1", "anion": "O=CC1[CH-]C(=O)N(O)CC1", "electron_affinity_kcal_per_mol": 53.7}